Molecules heated until they break, 1.5 ps at each temperature, computed

| SMILES | first breaks at (K) | bonds broken | pieces |
| --- | --- | --- | --- |
| O=C(NCl)[SiH2][SiH2]c1ccc2ccc3c(Sc4ccc(NNC(F)(F)F)cc4)ccc4ccc1c2c43 | 3200 | Cl–N, C–S, C–Si and N–N | C16H12SSi2, C6H5N, CHF3N, CHNO and Cl |
| O=S(=O)(OOC12CC(c3ccccc3)(C1)C2)C1CCCCC1 | 2500 | 2 C–C, C–S and O–O | C11H11O, C6H11 and SO3 |
| O=C(O)S[SiH](SC(=O)O)[SiH](SC(=O)O)SC(=O)O | 3200 | C–S, O–H, Si–H, Si–Si and 2 S–Si | C2H2O4S2Si, CH2O2S, SiH2S and CO2 (carbon dioxide) |
| SC12CC([SiH]([SiH](C34CC(S)(C3)C4)C34CC(S)(C3)C4)C34CC(S)(C3)C4)(C1)C2 | 3200 | 3 C–C, C–H, 2 C–S and 2 C–Si | C15H21S2Si2, C5H7S, HS and H |

---

SMILES	first breaks at (K)	bonds broken	pieces
[SiH3][SiH](C#CC12CC(Cl)(C1)C2)C#CC12CC(Cl)(C1)C2	4000	5 C–C	C11H12ClSi2 and C3H4Cl
O=[N+]([O-])OOc1csc(C2CCCCC2)c1	1000	O–O	C10H13OS and NO3
BC#CC=Cc1sc(C=CC#CB)c(C=CC#CB)c1C=CC#CB	4000	B–H, C=C, C~S and C–H	C17H12B3S, C3H3B and H
B1N(c2ccccc2)B(c2ccccc2)N(c2ccccc2)B(c2ccccc2)N1c1ccccc1	4000	2 B–N	C24H20B2N2 and C6H6BN

---

| SMILES | first breaks at (K) | bonds broken | pieces |
| --- | --- | --- | --- |
| O=CCOO[SiH](OOCC=O)OOCC=O | 2500 | C–H and 2 O–O | C2H5O5Si, C2H3O2 and C2H2O2 |
| FC(F)(F)c1ccc2c(c1)C1c3ccccc3C2(C(F)(F)F)c2cc(C(F)(F)F)ccc21 | none up to 4000 | none | C23H11F9 |
| COOC(=O)C1CCC1c1ccc(S[SiH3])cc1 | 3200 | C–C, C–H and O–O | C10H13SSi, CH2O, CO2 and H |
| CC(C)(C)C(C)(C)C12CC3(N=NC45CC6CC(CC(C6)C4)C5)CC(NNNC(=O)OS)(CC(C(=O)[SiH3])(C3)C1)C2 | 3200 | 5 C–C, C–H, 2 C–N, C–O, C–Si, N–N and 2 Si–H | C16H23N2OSi, C10H15, 2 CH3, CHNO, HSO and 4 other small pieces |
| [SiH3][SiH2]S[Si](S[SiH2][SiH3])(S[SiH2][SiH3])[Si](S[SiH2][SiH3])(S[SiH2][SiH3])S[SiH2][SiH3] | 3200 | 4 Si–H, 3 Si–Si and 4 S–Si | Si7H14S2, Si3H6S2, SiH2S, H3Si, H2Si and 3 other small pieces |
| OBc1cc(C=CC#CC(F)(F)F)c2ccc3c(N=NC(F)(F)F)c(C45CC6CC(CC(C6)C4)C5)cc4ccc1c2c43 | 3200 | C–H and 2 C–N | C31H25BF3O, CF3 and N2 (nitrogen) |
| SC1CC(S)C1S | 4000 | 2 C–C, 2 C–H, 2 C–S and S–H | C4H4S and 2 H2S |
| CC(C)(C)[SiH2]OOC1CC12CC2C=CC(=O)C(C)(C)C#N | 2500 | 2 C–C, C–Si and O–O | C12H14NO2, C4H9 and SiH2O |
| COOC#CC[SiH](C#C/C=C/C(F)(F)P)[SiH2][SiH2]N=[N+]=[N-] | 1000 | O–O | C8H11F2N3OPSi3 and CH3O |
| [N-]=[N+]=Nc1ccc(Oc2c(C=C[N+](=O)[O-])c(C(F)(F)F)cc3cc(C(=O)NC=O)ccc23)cc1 | 3200 | C~C, C–O and N=N | C15H8F3N2O5, C6H4N and N2 (nitrogen) |
| CC1CCCC(F)C1 | none up to 4000 | none | C7H13F |
| C=CPNC(=O)P1(C2CC2)=N[PH](C(C)(C)CC(F)(F)F)=NP(C(=O)N/C=C/OO)(C(C)(C)N)=N1 | 1800 | O–O | C17H30F3N6O3P4 and HO |

---

| SMILES | first breaks at (K) | bonds broken | pieces |
| --- | --- | --- | --- |
| CC(C)(BN)C[SiH](C=COc1ccc(Cl)cc1)[Si](NSc1ccc(C#N)cc1)(OCS)SSOC(N)=O | 3200 | C–N and O–S | C20H26BClN3O2S4Si2, CO2 (carbon dioxide) and H2N |
| B[SiH2]C1COCCOC(C(=O)NPO[SiH3])CO1 | 3200 | C–C, C–H, 2 C–O and N–P | C3H8BO2Si, C2H6NO3PSi, C2H4 and H |
| C1C2CC3CC1CC(N=NNN=NC14CC5CC(CC(C5)C1)C4)(C2)C3 | 3200 | 2 C–C, 2 C–H, 2 C–N and N–N | C10H15, C10H13, HN3, N2 (nitrogen) and 2 H |
| O=C(O)P/C=C/CC1CC12CC2C(=O)O | 4000 | 2 C–C, 2 C–H, C–O and C–P | C9H13O3P and CO (carbon monoxide) |
| O=C[SiH2]CP[SiH](C=COPC1CCCCC1)PNF | 4000 | 2 C–C, 4 C–H, C–Si, F–N, O–P and P–H | C3H10NOP2Si2, C4H6P, C2H4 (ethylene), CO, HF (hydrogen fluoride) and 2 H |
| CC(C)(NNNO)[PH]1=NP(C(C)(C)NNNO)(C(C)(C)NNNO)=N[PH2]=N1 | 2500 | 2 C–P, 2 N–H, 3 N–N and N–O | C3H13N6OP3, 2 C3H7N, H2NO, H2O (water), N2 (nitrogen) and 2 other small pieces |
| O=C(C#C[SiH]1O[SiH2]O[SiH]([SiH2]S)O1)NP | 3200 | Si–H and Si–Si | C3H8NO4PSi3 and SiH2S |
| CO[SiH2][PH]1=N[PH]([SiH2]OC)=NP([SiH2]OC)([SiH2]OC)=N1 | 3200 | 2 P–Si | C2H12N3O2P3Si2 and 2 CH5OSi |

---

SMILES,first breaks at (K),bonds broken,pieces
O=C(O[SiH3])C12C3C4(C(=O)O[SiH3])C1(C(=O)O[SiH3])C1(C(=O)O[SiH3])C2(C(=O)O[SiH3])C3(C(=O)O[SiH3])C41C(=O)O[SiH3],4000,"7 C–C, 2 C–O, 2 O–Si and 2 Si–H","C13H14O9Si4, CH3O2Si, 2 SiH2O, CO (carbon monoxide) and H"
CC(C)([SiH2][SiH2]C(C)(C)C(=O)OC=O)C(=O)OC=O,4000,"C–C, C–H, 2 C–O, C–Si, Si–H and Si–Si","C3H8Si, C4H6O, CH2O2Si, CO2 (carbon dioxide), CO (carbon monoxide) and H2"
CC(C)(C)Bc1cscc1BC(C)(C)C,3200,"B–C, C–C and C–H",C8H13BS and C4H9B
[SiH3]c1cc2c([SiH3])cc([SiH3])c([SiH3])c2c([SiH3])c1[SiH3],4000,C–Si and 3 Si–H,C10H18Si6 and H2
CC(C)(C=O)c1ccc(C(C)(C)C=O)c2c(C(C)(C)C=O)cccc12,4000,4 C–C and C–H,"C18H18O, C2H4O, CH3, CO (carbon monoxide) and H"
C=CCC1CC12CC2SSPC=C,3200,2 C–C and P–S,C8H11S2 and C2H4P
FC(F)(F)BC1CC(BC(F)(F)F)C1BC(F)(F)F,2500,B–C and C–F,C6H8B3F7 and CF2
COBNNN=NC1CC(C(=O)OCC(=O)OS)C1,1800,C–N and N–N,"C7H9O4S, CH6BN2O and N2"
O=C(Oc1ccccc1)[SiH2][SiH2]C(=O)Oc1ccccc1,2500,C–O and C–Si,C13H14O3Si2 and CO (carbon monoxide)
N#C/N=N/C12CC(OC(=O)N(NC(=O)C#CF)C3CCCCC3)(C1)C2,3200,"2 C–C, C–H and 2 C–N","C15H17FN2O3, CHN and N2"
COc1c(SSC#N)cc(N)c(C(=O)/N=N/S)c1N=NN=[N+]=[N-],1800,C–N and N–N,"C9H7N4O2S3, N3 and N2 (nitrogen)"
CC(C)(C)COC(=O)c1ccc2c(c1)C1(SC#N)c3ccc(C=O)cc3C2(N=NCNO)c2ccc(C(=O)NSSC(=O)NNO)cc21,2500,2 C–N and N–O,"C30H25N4O6S3, CH3N, N2 (nitrogen) and HO"
Sc1ccc(S)c(S)c1,none up to 4000,none,C6H6S3
CC(C)(Cl)C12CC(C34CC5(C=O)CC(CC(F)(F)NO)(CC([SiH2]F)(C5)C3)C4)(C1)C2,4000,"C–C, C–Cl and N–O",C21H30ClF3NOSi and HO
ONC1CC12CC2NO,2500,"C–C, C–H and N–O",C5H9N2O and HO
O=C(NO)OOC(=O)N1BNBNB1C12CC(SSC(=O)O)(C1)C2,3200,"B–C, B–N, 2 C–C, C–H, C–N, C–O, 2 C–S, O–H and O–O","CH4B3N3O2, C5H6, H2NO, 2 CO2 and HS2"
O=C(NC(F)(F)NC(F)(F)F)[SiH](C(=O)NC(F)(F)NC(F)(F)F)[Si](C(=O)NC(F)(F)NC(F)(F)F)(C(=O)NC(F)(F)NC(F)(F)F)C(=O)NC(F)(F)NC(F)(F)F,2500,"C–F, C–Si, 2 N–H and Si–Si",C15H10F24N10O5Si2 and HF (hydrogen fluoride)
N#CNC(=O)C(F)(F)N=NC1CC(C2CCCCC2)C1C#Cc1ccccc1,3200,"C–C, C–H and 2 C–N","C18H20, C3HF2N2O, N2 and H"
PPc1ccc2c(c1)C1(PP)c3ccc(PP)cc3C2(PP)c2cc(PP)ccc21,3200,P–P,C20H22P9 and H2P
O=S(=O)(C(F)(F)c1ccccc1)C(F)(F)c1ccccc1,2500,2 C–S,2 C7H5F2 and SO2

---

| SMILES | first breaks at (K) | bonds broken | pieces |
| --- | --- | --- | --- |
| C=Cc1ccc(-c2ccc(C(C)(C)C3C(N)CC3c3ccc(O)cc3)cc2)cc1 | 3200 | 2 C–C | C19H21N and C8H8O |
| O=CC12CC(SNNC3COCCOC(N=NNNC4CC4)CO3)(C1)C2 | 2500 | N–H | C15H25N6O4S and H |
| O=C(/C=C/S)C1CCCC([SiH2]C23CC4CC(CC(C4)C2)C3)C1 | 4000 | 3 C–C and 5 C–H | C19H26OSSi and 2 H2 (hydrogen) |
| O=C(NC12CC3CC(CC(C3)C1)C2)C1CC([SiH2]c2ccc([SiH3])cc2)C1C(F)(F)NNPC1CCCCC1 | 3200 | 2 C–C, C–P, C–Si and N–N | C22H31F2N2OSi2, C6H11 and PH2N |
| ON[SiH2][SiH2]NO | 3200 | N–O, Si–H and Si–Si | SiH4NO, SiH2N, HO and H |
| C1C2CC3CC1CC(C14C5C6C7C5C1C7(C15CC7CC(CC(C7)C1)C5)C64)(C2)C3 | none up to 4000 | none | C28H36 |
| O=C(OOOOC1CCCCC1)B1NBN(C(=O)OOOOC2CCCCC2)BN1 | 1000 | B–C and 4 O–O | 2 C6H11O, CH4B3N3O2, CO2 (carbon dioxide) and 2 O2 (oxygen) |
| O=CN1BN(PC23CC4CC(CC(C4)C2)C3)BNB1C(F)(F)F | 4000 | B–C, B–N, 2 C–C, C–H, C–N and C–P | C10H15, B3PH5N3, CF3 and CO |